## Bonds broken and formed, computed (isolated molecules, 298.15 K, bond dissociation enthalpies in kcal/mol, machine-learned potential, ±0.6 kcal/mol)

O=[N+]([O-])c1nc2ccc(S)cc2[nH]1 + [H][H] (hydrogen) -> O=[N+]([O-])c1nc2ccccc2[nH]1 + S (hydrogen sulfide): ΔH -12.4 kcal/mol
  broken: C-S in O=[N+]([O-])c1nc2ccc(S)cc2[nH]1 87.7, H-H in [H][H] (hydrogen) 104.1
  formed: C-H in O=[N+]([O-])c1nc2ccccc2[nH]1 113.3, S-H in S (hydrogen sulfide) 90.9

C=Cc1ccc(C(N)=O)s1 + CCl (chloromethane) -> C=C(C)c1ccc(C(N)=O)s1 + Cl (hydrogen chloride): ΔH -10.6 kcal/mol
  broken: C-H in C=Cc1ccc(C(N)=O)s1 100.6, C-Cl in CCl (chloromethane) 83.6
  formed: C-C in C=C(C)c1ccc(C(N)=O)s1 91.8, H-Cl in Cl (hydrogen chloride) 103.0